Reaction energies (computed, gas phase, 298.15 K, ±0.7 kcal/mol)

reaction: type | ΔH (kcal/mol) | Gibbs energy of reaction (kcal/mol)
CC(C)(C)C1CCC(Br)CC1 + methane, C ⇌ isobutane, CC(C)C + CC1CCC(Br)CC1: exchange of groups with methane | 1.8 | -0.2
CC(C)(C)C1CCC(Br)CC1 + hydrogen chloride, Cl ⇌ CC(C)(C)C1CCC(Cl)CC1 + hydrogen bromide, Br: exchange of bromine for chlorine | 1.9 | 1.9
CC(C)(C)C1CCC(Br)CC1 ⇌ CC(C)(C)C1CC=CCC1 + hydrogen bromide, Br: loss of hydrogen bromide | 18.1 | 7.2
CC(C)(C)C1CCC(Br)CC1 + chlorine, ClCl ⇌ CC(C)(C)C1CCC(Br)CC1Cl + hydrogen chloride, Cl: chlorination of a saturated carbon | -30.0 | -28.8
CC(C)(C)C1CCC(C#N)CC1 + water, O ⇌ CC(C)(C)C1CCC(C(N)=O)CC1: addition of water to the C≡N bond | -16.1 | -5.6
CC(C)(C)C1CCC(C#N)CC1 + chlorine, ClCl ⇌ CC(C)(C)C1CCC(C#N)CC1Cl + hydrogen chloride, Cl: chlorination of a saturated carbon | -27.2 | -26.1
CC(C)(C)C1CCC(C#N)CC1 + methane, C ⇌ hydrogen cyanide, C#N + CC1CCC(C(C)(C)C)CC1: exchange of groups with methane | 10.0 | 9.6
CC(C)(C)C1CCC(C#N)CC1 + methane, C ⇌ isobutane, CC(C)C + CC1CCC(C#N)CC1: exchange of groups with methane | 1.9 | -0.2